Geometry and vibrations (calculated, isolated molecules, Å, at the energy minimum)

CS(=O)(=O)[C@@H]1CCCCC[C@H]2CNCC[C@H]21, C12H23NO2S

39
CS(=O)(=O)[C@@H]1CCCCC[C@H]2CNCC[C@H]21 C12H23NO2S
C 0.0501 3.4185 -1.2152
S -0.5353 2.0321 -2.1499
O 0.4780 1.7232 -3.1189
O -1.8612 2.3457 -2.6044
C -0.6786 0.6895 -0.9499
C -1.6323 1.1718 0.1621
C -2.5793 0.1398 0.8093
C -2.0924 -0.5408 2.0941
C -1.3077 -1.8408 1.9006
C -0.3251 -1.8035 0.7385
C 0.6472 -0.6164 0.8030
C 2.0582 -1.0660 1.1789
N 2.6053 -1.9153 0.1336
C 2.7364 -1.1819 -1.1185
C 1.3670 -0.7170 -1.5869
C 0.7065 0.1622 -0.5204
H -0.6668 3.6766 -0.4422
H 0.1281 4.2246 -1.9410
H 1.0276 3.1960 -0.7976
H -1.1942 -0.0621 -1.5574
H -1.0564 1.6742 0.9439
H -2.2748 1.9279 -0.2884
H -3.4897 0.6859 1.0584
H -2.8768 -0.6062 0.0677
H -2.9575 -0.7600 2.7220
H -1.4982 0.1807 2.6604
H -2.0108 -2.6594 1.7309
H -0.7808 -2.0769 2.8289
H -0.8951 -1.7724 -0.1923
H 0.2455 -2.7313 0.6954
H 0.3233 0.0701 1.5876
H 2.6780 -0.1707 1.3518
H 2.0246 -1.6320 2.1114
H 3.5009 -2.2851 0.4194
H 3.3916 -0.3021 -1.0122
H 3.1833 -1.8386 -1.8638
H 0.7401 -1.5938 -1.7678
H 1.4596 -0.1730 -2.5222
H 1.3618 1.0264 -0.3489

Harmonic vibrations (cm^-1): 39, 68, 130, 145, 151, 177, 193, 204, 218, 248, 269, 282, 285, 313, 328, 349, 403, 416, 427, 467, 496, 497, 509, 535, 562, 656, 708, 746, 755, 800, 807, 859, 877, 896, 901, 932, 940, 950, 966, 974, 984, 1013, 1040, 1044, 1060, 1081, 1090, 1118, 1128, 1147, 1150, 1159, 1171, 1189, 1198, 1228, 1241, 1244, 1267, 1283, 1289, 1309, 1324, 1335, 1338, 1349, 1351, 1363, 1366, 1372, 1379, 1390, 1393, 1404, 1419, 1422, 1431, 1462, 1465, 1484, 1490, 1492, 1495, 1497, 1501, 1511, 1513, 1519, 2924, 2929, 2990, 3022, 3027, 3029, 3033, 3038, 3043, 3048, 3056, 3061, 3065, 3066, 3077, 3077, 3088, 3091, 3093, 3144, 3168, 3182, 3542
Zero-point energy: 920 kJ/mol
Entropy at 298.15 K (vibrations below 60 cm^-1 counted as 60): 509.8 J/(mol K)
Rotational constants (GHz): 0.626, 0.412, 0.282

CS(=O)(=O)[C@@H]1CCCCC[C@@H]2NCCC[C@@H]21, C12H23NO2S

39
CS(=O)(=O)[C@@H]1CCCCC[C@@H]2NCCC[C@@H]21 C12H23NO2S
C -2.9312 1.4473 1.6090
S -1.4223 0.9450 2.3900
O -1.7908 0.1090 3.4982
O -0.6281 2.1195 2.6227
C -0.6045 -0.0819 1.1587
C 0.4808 -0.8631 1.9082
C 1.3096 -1.8435 1.0829
C 0.5478 -2.9078 0.3014
C -0.3009 -2.4286 -0.8879
C 0.2549 -1.2360 -1.6835
C -0.4379 0.1092 -1.4015
N -0.1726 1.1216 -2.4276
C 1.1974 1.6305 -2.4222
C 1.4641 2.3343 -1.1038
C 1.2266 1.3787 0.0599
C -0.1793 0.7850 -0.0424
H -3.4488 2.0409 2.3592
H -3.5134 0.5630 1.3651
H -2.7293 2.0495 0.7291
H -1.3993 -0.7670 0.8574
H 1.1562 -0.1493 2.3845
H -0.0106 -1.4084 2.7144
H 1.9683 -1.3067 0.4025
H 1.9721 -2.3558 1.7837
H 1.2909 -3.6120 -0.0793
H -0.0864 -3.4788 0.9842
H -0.4140 -3.2775 -1.5633
H -1.3156 -2.1925 -0.5619
H 1.3355 -1.1564 -1.5567
H 0.0955 -1.4279 -2.7476
H -1.5151 -0.0912 -1.4477
H -0.3886 0.7357 -3.3379
H 1.2966 2.3271 -3.2541
H 1.9482 0.8399 -2.5667
H 2.4872 2.7115 -1.0825
H 0.7906 3.1896 -1.0189
H 1.3264 1.8996 1.0118
H 1.9851 0.5955 0.0344
H -0.8454 1.6519 -0.0717

Harmonic vibrations (cm^-1): 49, 76, 102, 121, 138, 178, 188, 201, 213, 246, 262, 279, 304, 307, 323, 344, 366, 410, 423, 480, 493, 501, 522, 547, 585, 636, 716, 760, 765, 791, 803, 841, 844, 862, 887, 907, 946, 959, 963, 970, 986, 1005, 1016, 1035, 1062, 1078, 1085, 1125, 1140, 1160, 1164, 1168, 1176, 1188, 1198, 1223, 1230, 1250, 1267, 1291, 1303, 1312, 1331, 1335, 1347, 1354, 1356, 1366, 1375, 1382, 1383, 1391, 1396, 1404, 1414, 1416, 1425, 1462, 1466, 1484, 1487, 1490, 1492, 1498, 1505, 1517, 1518, 1522, 2953, 2990, 3023, 3027, 3034, 3037, 3040, 3043, 3051, 3059, 3060, 3064, 3067, 3080, 3082, 3084, 3091, 3092, 3106, 3117, 3166, 3180, 3519
Zero-point energy: 920 kJ/mol
Entropy at 298.15 K (vibrations below 60 cm^-1 counted as 60): 513.8 J/(mol K)
Rotational constants (GHz): 0.623, 0.413, 0.317

CS(=O)(=O)[C@@H]1CCCCC[C@H]2NCCC[C@H]12, C12H23NO2S

39
CS(=O)(=O)[C@@H]1CCCCC[C@H]2NCCC[C@H]12 C12H23NO2S
C 0.5483 1.3649 3.5302
S -0.3151 0.0351 2.7404
O 0.3131 -1.1920 3.1434
O -1.7165 0.2314 2.9888
C 0.0612 0.3051 1.0057
C -0.6531 1.5583 0.4710
C 0.2921 2.5969 -0.1292
C 1.0628 2.1970 -1.3890
C 2.0917 1.0718 -1.2055
C 1.6308 -0.3511 -1.5615
C 0.1934 -0.7843 -1.2759
N 0.0022 -2.0650 -1.9589
C -1.3835 -2.5141 -1.9457
C -1.8001 -2.7683 -0.5113
C -1.6025 -1.5106 0.3235
C -0.1675 -0.9855 0.2033
H 1.6154 1.2526 3.3616
H 0.1814 2.3151 3.1513
H 0.3186 1.2710 4.5890
H 1.1358 0.4827 1.0507
H -1.2256 2.0265 1.2730
H -1.3960 1.2591 -0.2687
H -0.2934 3.4901 -0.3570
H 1.0178 2.8952 0.6354
H 1.5885 3.0894 -1.7326
H 0.3616 1.9383 -2.1867
H 2.9503 1.2819 -1.8446
H 2.4857 1.1124 -0.1888
H 2.3020 -1.0820 -1.1053
H 1.7589 -0.4630 -2.6429
H -0.4950 -0.0310 -1.6916
H 0.3231 -1.9744 -2.9141
H -1.4555 -3.4250 -2.5393
H -2.0620 -1.7683 -2.3904
H -1.1901 -3.5776 -0.1057
H -2.8434 -3.0834 -0.4714
H -1.8431 -1.7128 1.3657
H -2.3023 -0.7394 -0.0142
H 0.5100 -1.7471 0.5972

Harmonic vibrations (cm^-1): 62, 74, 105, 107, 143, 181, 190, 202, 228, 235, 248, 262, 316, 329, 336, 350, 383, 403, 427, 456, 464, 491, 522, 525, 552, 659, 722, 757, 775, 790, 803, 826, 874, 877, 887, 910, 930, 966, 970, 974, 983, 992, 1029, 1059, 1070, 1086, 1095, 1124, 1135, 1149, 1162, 1172, 1181, 1185, 1198, 1234, 1258, 1261, 1269, 1287, 1304, 1306, 1320, 1327, 1347, 1350, 1362, 1364, 1375, 1377, 1387, 1391, 1394, 1398, 1408, 1416, 1428, 1462, 1463, 1484, 1484, 1490, 1492, 1498, 1501, 1512, 1514, 1523, 2929, 2934, 3006, 3010, 3022, 3029, 3038, 3043, 3053, 3056, 3060, 3063, 3067, 3074, 3076, 3083, 3090, 3094, 3096, 3110, 3166, 3173, 3520
Zero-point energy: 919 kJ/mol
Entropy at 298.15 K (vibrations below 60 cm^-1 counted as 60): 514.2 J/(mol K)
Rotational constants (GHz): 0.598, 0.435, 0.303

CS(=O)(=O)C1CCCCCCC1, C9H18O2S

30
CS(=O)(=O)C1CCCCCCC1 C9H18O2S
C -1.4038 2.1323 2.4229
S 0.0761 1.1634 2.3879
O 1.1937 2.0648 2.4249
O -0.0532 0.1538 3.4014
C 0.0504 0.3397 0.7959
C -0.0572 1.3706 -0.3314
C 0.2566 0.8489 -1.7306
C -0.7040 -0.1877 -2.3028
C -0.7530 -1.5488 -1.6002
C 0.6162 -2.1416 -1.2347
C 1.0378 -1.9705 0.2253
C 1.3013 -0.5562 0.7426
H -2.2605 1.4903 2.2365
H -1.4519 2.5349 3.4321
H -1.3378 2.9373 1.6982
H -0.8438 -0.2815 0.8551
H 0.6417 2.1790 -0.1044
H -1.0609 1.8029 -0.3347
H 0.2601 1.7102 -2.4013
H 1.2742 0.4574 -1.7524
H -1.7125 0.2341 -2.3352
H -0.4133 -0.3576 -3.3424
H -1.2726 -2.2363 -2.2690
H -1.3740 -1.4969 -0.7043
H 1.3868 -1.7343 -1.8947
H 0.5963 -3.2145 -1.4314
H 1.9508 -2.5483 0.3837
H 0.2754 -2.4275 0.8628
H 1.7093 -0.6570 1.7489
H 2.0718 -0.0608 0.1511

Harmonic vibrations (cm^-1): 54, 67, 130, 157, 196, 204, 226, 247, 282, 292, 309, 345, 358, 389, 446, 470, 504, 520, 540, 706, 756, 766, 802, 829, 838, 866, 889, 943, 968, 975, 979, 1013, 1019, 1049, 1109, 1120, 1136, 1147, 1163, 1177, 1218, 1236, 1255, 1272, 1305, 1317, 1328, 1339, 1350, 1364, 1373, 1390, 1393, 1394, 1402, 1413, 1419, 1461, 1467, 1484, 1488, 1492, 1496, 1499, 1514, 1517, 3019, 3021, 3026, 3028, 3039, 3046, 3052, 3057, 3063, 3068, 3070, 3075, 3079, 3087, 3091, 3101, 3165, 3182
Zero-point energy: 702 kJ/mol
Entropy at 298.15 K (vibrations below 60 cm^-1 counted as 60): 456.9 J/(mol K)
Rotational constants (GHz): 1.423, 0.541, 0.469